Tautomers, calculated (isolated molecules, 298.15 K, from a machine-learned potential, ±1.5 kJ/mol):

tautomer A: tautomer B | ΔH (A to B) (kJ/mol) | ΔG (A to B) (kJ/mol)
OC=COCC1CC1: O=CCOCC1CC1 | -19.6 | -18.6
OC1=C(Cl)CC(O)O1: O=C1OC(O)CC1Cl | -94.1 | -92.7
OC(O)=C1CSCS1: O=C(O)C1CSCS1 | -84.2 | -83.7
COC(C=C(C)O)CO: COC(CO)CC(C)=O | -42.4 | -40.0
C=C(O)CC(CO)OC: COC(CO)CC(C)=O | -45.0 | -45.3
OC(Br)=CS: O=C(Br)CS | -63.0 | -65.3
OC(Br)C=S: O=C(Br)CS | -65.7 | -68.9
OC1CCC(F)C=C1S: O=C1CCC(F)CC1S | -51.9 | -51.8
OC1CCC(F)CC1=S: O=C1CCC(F)CC1S | -35.7 | -38.1
OC1=C(S)CC(F)CC1: O=C1CCC(F)CC1S | -16.9 | -17.6
OC1=CCC(F)CC1S: O=C1CCC(F)CC1S | -35.3 | -36.9
CC(=C=[N+]([O-])O)CC#N: CC(=C[N+](=O)[O-])CC#N | -153.4 | -147.8
[O-][NH+](O)C1=CCCO1: O=[N+]([O-])C1CCCO1 | -159.6 | -157.3
[O-][N+](O)=C1CCCO1: O=[N+]([O-])C1CCCO1 | -63.7 | -62.8
NC(O)=CO[N+](=O)[O-]: NC(=O)CO[N+](=O)[O-] | -88.1 | -86.9
N=C(O)CO[N+](=O)[O-]: NC(=O)CO[N+](=O)[O-] | -50.2 | -51.9
N=CC(O)CO: NCC(=O)CO | -30.0 | -34.7
NCC(O)=CO: NCC(=O)CO | -29.6 | -34.0
NCC(O)C=O: NCC(=O)CO | -9.9 | -14.3
NC=C(O)CO: NCC(=O)CO | -31.9 | -34.8
C=C(C)COOC(=C)O: C=C(C)COOC(C)=O | -108.8 | -110.4
C#CC(C)N=O: C#CC(C)=NO | -78.8 | -76.6